Calculated bond dissociation enthalpy by substituent (isolated molecules, 298.15 K, machine-learned potential, ±0.6 kcal/mol)

substituent: molecule; product; bond dissociation enthalpy (kcal/mol)
cyano: C=CC(C#N)NC(=O)c1ccccc1; C=C[CH]C#N + [NH]C(=O)c1ccccc1; 72.4
phenyl: C=CC(NC(=O)c1ccccc1)c1ccccc1; C=C[CH]c1ccccc1 + [NH]C(=O)c1ccccc1; 72.5
methoxycarbonyl: C=CC(NC(=O)c1ccccc1)C(=O)OC; C=C[CH]C(=O)OC + [NH]C(=O)c1ccccc1; 76.0
amino: C=CC(N)NC(=O)c1ccccc1; C=C[CH]N + [NH]C(=O)c1ccccc1; 76.6
dimethylamino: C=CC(NC(=O)c1ccccc1)N(C)C; C=C[CH]N(C)C + [NH]C(=O)c1ccccc1; 76.9
acetamido: C=CC(NC(C)=O)NC(=O)c1ccccc1; C=C[CH]NC(C)=O + [NH]C(=O)c1ccccc1; 77.0
mercapto: C=CC(S)NC(=O)c1ccccc1; C=C[CH]S + [NH]C(=O)c1ccccc1; 77.3
carbamoyl: C=CC(NC(=O)c1ccccc1)C(N)=O; C=C[CH]C(N)=O + [NH]C(=O)c1ccccc1; 78.1
tert-butyl: C=CC(NC(=O)c1ccccc1)C(C)(C)C; C=C[CH]C(C)(C)C + [NH]C(=O)c1ccccc1; 80.1
methoxy: C=CC(NC(=O)c1ccccc1)OC; C=C[CH]OC + [NH]C(=O)c1ccccc1; 80.5
bromo: C=CC(Br)NC(=O)c1ccccc1; C=C[CH]Br + [NH]C(=O)c1ccccc1; 80.8
hydroxymethyl: C=CC(CO)NC(=O)c1ccccc1; C=C[CH]CO + [NH]C(=O)c1ccccc1; 83.4

bromo: OC(CBr)CCc1ccccc1; O[C](CBr)CCc1ccccc1 + [H]; 90.4
methylthio: CSCC(O)CCc1ccccc1; CSC[C](O)CCc1ccccc1 + [H]; 92.3
tert-butyl: CC(C)(C)CC(O)CCc1ccccc1; CC(C)(C)C[C](O)CCc1ccccc1 + [H]; 92.5
amino: NCC(O)CCc1ccccc1; NC[C](O)CCc1ccccc1 + [H]; 92.8
benzyl: OC(CCc1ccccc1)CCc1ccccc1; O[C](CCc1ccccc1)CCc1ccccc1 + [H]; 93.1
methoxycarbonyl: COC(=O)CC(O)CCc1ccccc1; COC(=O)C[C](O)CCc1ccccc1 + [H]; 93.1
isopropyl: CC(C)CC(O)CCc1ccccc1; CC(C)C[C](O)CCc1ccccc1 + [H]; 93.2
cyclopropyl: OC(CCc1ccccc1)CC1CC1; O[C](CCc1ccccc1)CC1CC1 + [H]; 93.3
aminomethyl: NCCC(O)CCc1ccccc1; NCC[C](O)CCc1ccccc1 + [H]; 93.5
carboxy: O=C(O)CC(O)CCc1ccccc1; O=C(O)C[C](O)CCc1ccccc1 + [H]; 94.4
hydroperoxy: OOCC(O)CCc1ccccc1; OOC[C](O)CCc1ccccc1 + [H]; 94.5
methoxy: COCC(O)CCc1ccccc1; COC[C](O)CCc1ccccc1 + [H]; 94.8

tert-butyl: CC(C)(C)c1nccc(F)n1; CC(C)(C)c1n[c]cc(F)n1 + [H]; 107.1
isopropyl: CC(C)c1nccc(F)n1; CC(C)c1n[c]cc(F)n1 + [H]; 107.5
ethyl: CCc1nccc(F)n1; CCc1n[c]cc(F)n1 + [H]; 107.7
acetamido: CC(=O)Nc1nccc(F)n1; CC(=O)Nc1n[c]cc(F)n1 + [H]; 108.3
formyl: O=Cc1nccc(F)n1; O=Cc1n[c]cc(F)n1 + [H]; 108.7
hydroxymethyl: OCc1nccc(F)n1; OCc1n[c]cc(F)n1 + [H]; 108.8
acetoxy: CC(=O)Oc1nccc(F)n1; CC(=O)Oc1n[c]cc(F)n1 + [H]; 109.1
methylsulfonyl: CS(=O)(=O)c1nccc(F)n1; CS(=O)(=O)c1n[c]cc(F)n1 + [H]; 109.3
trifluoromethyl: Fc1ccnc(C(F)(F)F)n1; Fc1c[c]nc(C(F)(F)F)n1 + [H]; 109.3
fluoro: Fc1ccnc(F)n1; Fc1c[c]nc(F)n1 + [H]; 109.5
cyano: N#Cc1nccc(F)n1; N#Cc1n[c]cc(F)n1 + [H]; 109.5
nitro: O=[N+]([O-])c1nccc(F)n1; O=[N+]([O-])c1n[c]cc(F)n1 + [H]; 109.7